Calculated enthalpies of isomers (isolated molecules, 298.15 K):

**C7H11NO3 (±2 kJ/mol)**

| isomer | relative enthalpy (kJ/mol) |
| --- | --- |
| COC(=O)C[C@H](N=O)C1CC1 | 318 |
| N[C@H](C=O)C(=O)OCC1CC1 | 138 |
| CC#C[C@H](O)[C@H](O)CC(N)=O | 134 |
| CC(=O)N(C(=O)O)C1CCC1 | 3 |
| C=C[C@H](CC(N)=O)OC(C)=O | 0 |

**C16H24N4O2 (±1.3 kJ/mol)**

| isomer | relative enthalpy (kJ/mol) |
| --- | --- |
| NC[C@H](C[C@@H]1C[C@@H](CO)CCCN1)c1ccc2nnoc2c1 | 5 |
| NC[C@H](C[C@@H]1C[C@H](CO)CCCN1)c1ccc2nnoc2c1 | 0 |
| NC[C@H](C[C@H]1C[C@H](CO)CCCN1)c1ccc2nnoc2c1 | 0 |
| NC[C@H](C[C@H]1C[C@@H](CO)CCCN1)c1ccc2nnoc2c1 | 0 |

**C6H11FO3S (±0.9 kJ/mol)**

| isomer | relative enthalpy (kJ/mol) |
| --- | --- |
| CC(=O)O[C@H](CF)C[S@](C)=O | 2 |
| CC(=O)O[C@H](CF)C[S@@](C)=O | 0 |